Calculated positions (Å) and forces (eV/Å, ±0.009), distorted molecules. Atoms in the order of the SMILES, hydrogens last

**C[C@H](Cc1ccccc1)N=O**

Energy above the relaxed shape: 4.998 eV

atom	x (Å)	y (Å)	z (Å)	Fx (eV/Å)	Fy (eV/Å)	Fz (eV/Å)
C1	-1.431	-1.962	-0.371	0.346	1.006	4.537
C2	-0.401	-1.445	-1.249	-0.189	-1.571	-3.875
C3	-0.316	-0.031	-1.445	-0.786	6.887	3.426
C4	0.133	0.830	-0.026	1.311	-2.229	-2.393
C5	-0.672	1.422	0.936	-3.112	-2.174	-5.938
C6	-0.218	1.961	2.049	10.811	-4.595	-9.107
C7	1.064	1.760	2.325	3.023	-0.705	-1.625
C8	1.951	1.174	1.397	1.821	0.800	2.725
C9	1.510	0.743	0.231	0.172	-1.733	-4.485
N10	-0.975	-1.765	-2.680	5.570	-4.797	-1.489
O11	-0.062	-2.623	-3.260	-4.464	3.883	2.060
H12	-1.501	-3.020	-0.301	0.387	-0.958	-0.155
H13	-1.100	-1.575	0.716	-1.126	-0.871	-2.056
H14	-2.427	-1.626	-0.581	-0.360	0.639	-0.188
H15	0.587	-1.914	-1.197	-0.369	-0.088	0.204
H16	0.279	0.394	-2.260	0.399	-0.766	0.287
H17	-1.277	0.524	-1.573	0.037	-1.206	-0.331
H18	-1.738	1.405	0.592	0.684	0.336	1.030
H19	-0.821	2.180	2.585	-12.508	5.845	12.237
H20	1.561	2.144	3.114	0.907	1.081	2.963
H21	3.024	1.038	1.633	-0.800	0.384	0.112
H22	2.249	0.316	-0.607	-1.753	0.833	2.059

**O=C/C=C\C=C\CCO**

Energy above the relaxed shape: 4.555 eV

atom	x (Å)	y (Å)	z (Å)	Fx (eV/Å)	Fy (eV/Å)	Fz (eV/Å)
O1	0.805	-0.935	2.927	-7.808	-8.333	-0.893
C2	1.540	-0.139	3.120	10.362	9.314	1.482
C3	2.098	0.769	1.977	-2.193	-1.992	2.200
C4	1.538	0.649	0.789	1.145	4.656	-4.006
C5	0.475	-0.143	0.202	2.394	1.998	-0.422
C6	0.118	0.055	-1.068	-1.418	-3.238	-0.848
C7	-0.964	-1.086	-1.756	3.147	4.493	6.169
C8	-2.074	-0.296	-1.900	-7.464	6.154	-3.759
O9	-2.848	0.218	-0.810	4.834	1.215	3.631
H10	2.173	0.089	4.114	-1.539	-0.612	-0.968
H11	2.616	1.644	2.220	1.219	0.769	0.356
H12	1.937	1.581	0.053	-1.086	-2.602	1.552
H13	0.215	-0.826	0.918	-1.746	-2.192	0.721
H14	0.581	0.769	-1.762	-0.304	-0.198	0.548
H15	-0.518	-1.180	-2.593	2.818	-1.801	-5.894
H16	-1.023	-1.849	-1.080	-0.151	-2.250	1.267
H17	-2.941	-0.663	-2.464	0.520	-1.017	-0.359
H18	-1.969	0.768	-2.564	0.928	-2.787	1.158
H19	-2.019	0.664	-0.204	-3.656	-1.580	-1.935